Computed enthalpies of homolysis (isolated molecules, 298.15 K, machine-learned potential, ±1.8 kJ/mol)

C#CCSCN

| bond | radicals formed | enthalpy of homolysis (kJ/mol) |
| --- | --- | --- |
| C-H | [C]#CCSCN + [H] | 557 |
| C-C | [C]#C + [CH2]SCN | 485 |
| N-H | C#CCSC[NH] + [H] | 422 |
| C-H | C#CCS[CH]N + [H] | 374 |
| C-H | C#C[CH]SCN + [H] | 350 |
| C-N | C#CCS[CH2] + [NH2] | 337 |
| C-S | C#CC[S] + [CH2]N | 291 |
| C-S | C#C[CH2] + NC[S] | 258 |

C#CCSCOC

| bond | radicals formed | enthalpy of homolysis (kJ/mol) |
| --- | --- | --- |
| C-H | [C]#CCSCOC + [H] | 558 |
| C-C | [C]#C + [CH2]SCOC | 491 |
| C-H | C#CCSCO[CH2] + [H] | 406 |
| C-H | C#CCS[CH]OC + [H] | 393 |
| C-H | C#C[CH]SCOC + [H] | 354 |
| C-O | C#CCSC[O] + [CH3] | 349 |
| C-O | C#CCS[CH2] + C[O] | 337 |
| C-S | C#CC[S] + [CH2]OC | 308 |
| C-S | C#C[CH2] + COC[S] | 260 |

C#CCSCS

| bond | radicals formed | enthalpy of homolysis (kJ/mol) |
| --- | --- | --- |
| C-H | [C]#CCSCS + [H] | 558 |
| C-C | [C]#C + [CH2]SCS | 493 |
| C-H | C#CCS[CH]S + [H] | 381 |
| S-H | C#CCSC[S] + [H] | 365 |
| C-H | C#C[CH]SCS + [H] | 353 |
| C-S | C#CC[S] + [CH2]S | 291 |
| C-S | C#CCS[CH2] + [SH] | 287 |
| C-S | C#C[CH2] + [S]CS | 262 |

C#CCSCc1ccc(F)cc1

| bond | radicals formed | enthalpy of homolysis (kJ/mol) |
| --- | --- | --- |
| C-H | [C]#CCSCc1ccc(F)cc1 + [H] | 557 |
| C-F | C#CCSCc1cc[c]cc1 + [F] | 530 |
| C-C | [C]#C + [CH2]SCc1ccc(F)cc1 | 493 |
| C-H | C#CCSCc1c[c]c(F)cc1 + [H] | 482 |
| C-H | C#CCSCc1[c]cc(F)cc1 + [H] | 475 |
| C-C | C#CCS[CH2] + Fc1cc[c]cc1 | 412 |
| C-H | C#CCS[CH]c1ccc(F)cc1 + [H] | 359 |
| C-H | C#C[CH]SCc1ccc(F)cc1 + [H] | 354 |
| C-S | C#CC[S] + [CH2]c1ccc(F)cc1 | 272 |
| C-S | C#C[CH2] + Fc1ccc(C[S])cc1 | 268 |

C=C(C)CSCC(C)C

| bond | radicals formed | enthalpy of homolysis (kJ/mol) |
| --- | --- | --- |
| C-H | [CH]=C(C)CSCC(C)C + [H] | 469 |
| C-H | [CH2]C(C)CSCC(=C)C + [H] | 426 |
| C-C | C=[C]CSCC(C)C + [CH3] | 423 |
| C-H | C=C(C)CSC[C](C)C + [H] | 404 |
| C-H | C=C(C)CS[CH]C(C)C + [H] | 392 |
| C-C | C=[C]C + [CH2]SCC(C)C | 386 |
| C-H | [CH2]C(=C)CSCC(C)C + [H] | 374 |
| C-C | C=C(C)CSC[CH]C + [CH3] | 365 |
| C-H | C=C(C)[CH]SCC(C)C + [H] | 347 |
| C-C | [CH2]SCC(=C)C + C[CH]C | 340 |
| C-S | C=C(C)C[S] + [CH2]C(C)C | 316 |
| C-S | [CH2]C(=C)C + CC(C)C[S] | 259 |

C=C(C)CSCC(F)F

| bond | radicals formed | enthalpy of homolysis (kJ/mol) |
| --- | --- | --- |
| C-F | C=C(C)CSC[CH]F + [F] | 507 |
| C-H | [CH]=C(C)CSCC(F)F + [H] | 470 |
| C-C | C=[C]CSCC(F)F + [CH3] | 423 |
| C-H | C=C(C)CSC[C](F)F + [H] | 423 |
| C-H | C=C(C)CS[CH]C(F)F + [H] | 399 |
| C-C | C=[C]C + [CH2]SCC(F)F | 394 |
| C-H | [CH2]C(=C)CSCC(F)F + [H] | 374 |
| C-C | [CH2]SCC(=C)C + F[CH]F | 370 |
| C-H | C=C(C)[CH]SCC(F)F + [H] | 358 |
| C-S | C=C(C)C[S] + [CH2]C(F)F | 322 |
| C-S | [CH2]C(=C)C + FC(F)C[S] | 266 |

C=C(C)CSCCl

| bond | radicals formed | enthalpy of homolysis (kJ/mol) |
| --- | --- | --- |
| C-H | [CH]=C(C)CSCCl + [H] | 470 |
| C-C | C=[C]CSCCl + [CH3] | 421 |
| C-C | C=[C]C + [CH2]SCCl | 396 |
| C-H | C=C(C)CS[CH]Cl + [H] | 392 |
| C-H | [CH2]C(=C)CSCCl + [H] | 374 |
| C-H | C=C(C)[CH]SCCl + [H] | 360 |
| C-Cl | [CH2]SCC(=C)C + [Cl] | 322 |
| C-S | C=C(C)C[S] + [CH2]Cl | 307 |
| C-S | [CH2]C(=C)C + [S]CCl | 269 |

C=CCCSCC

| bond | radicals formed | enthalpy of homolysis (kJ/mol) |
| --- | --- | --- |
| C-H | [CH]=CCCSCC + [H] | 465 |
| C-H | C=[C]CCSCC + [H] | 451 |
| C-H | [CH2]CSCCC=C + [H] | 420 |
| C-C | [CH]=C + [CH2]CSCC | 415 |
| C-H | C=CCCS[CH]C + [H] | 388 |
| C-H | C=CC[CH]SCC + [H] | 387 |
| C-H | C=C[CH]CSCC + [H] | 351 |
| C-C | [CH2]SCCC=C + [CH3] | 343 |
| C-S | [CH2]CC=C + CC[S] | 307 |
| C-S | C=CCC[S] + [CH2]C | 305 |
| C-C | [CH2]C=C + [CH2]SCC | 280 |